Calculated positions (Å), relaxed positions (Å), forces (eV/Å, ±0.009) and work on the way back, half of force times distance (eV), a distorted molecule. Atoms in the order of the SMILES, hydrogens last

# CCc1ccc([Si](C)(C)C)o1

Positions:
C1 2.78 -0.44 -3.29
C2 1.41 0.21 -2.83
C3 1.35 -0.18 -1.48
C4 1.87 -1.01 -0.54
C5 1.01 -1.08 0.69
C6 0.02 -0.18 0.50
Si7 -1.40 0.29 1.49
C8 -1.49 2.17 1.70
C9 -2.96 -0.38 0.76
C10 -1.03 -0.43 3.16
O11 0.15 0.25 -0.71
H12 3.75 0.02 -2.79
H13 2.78 -0.15 -4.45
H14 2.67 -1.49 -3.53
H15 1.61 1.26 -2.82
H16 0.53 0.11 -3.47
H17 2.72 -1.45 -0.69
H18 1.32 -1.65 1.54
H19 -0.50 2.48 2.16
H20 -2.34 2.58 2.19
H21 -1.54 2.47 0.65
H22 -3.25 0.03 -0.34
H23 -2.91 -1.44 0.68
H24 -3.84 -0.09 1.35
H25 -0.99 -1.60 3.12
H26 -0.25 -0.18 3.69
H27 -1.94 -0.30 3.77

Relaxed positions:
C1 2.73 -0.40 -3.44
C2 1.47 0.23 -2.85
C3 1.22 -0.21 -1.45
C4 1.88 -1.03 -0.60
C5 1.13 -1.04 0.62
C6 0.05 -0.22 0.43
Si7 -1.37 0.29 1.51
C8 -1.41 2.15 1.63
C9 -2.97 -0.33 0.77
C10 -1.07 -0.48 3.19
O11 0.11 0.29 -0.85
H12 3.61 -0.15 -2.85
H13 2.89 -0.05 -4.45
H14 2.64 -1.49 -3.46
H15 1.56 1.32 -2.87
H16 0.60 -0.02 -3.46
H17 2.80 -1.57 -0.80
H18 1.35 -1.58 1.52
H19 -0.50 2.53 2.09
H20 -2.26 2.49 2.23
H21 -1.51 2.59 0.64
H22 -3.11 0.07 -0.23
H23 -2.98 -1.42 0.71
H24 -3.83 -0.02 1.38
H25 -1.02 -1.57 3.11
H26 -0.14 -0.13 3.62
H27 -1.88 -0.24 3.87

Forces:
C1 -0.21 2.13 -4.22
C2 2.61 0.56 -0.90
C3 -4.38 -1.49 6.49
C4 -4.48 2.14 0.99
C5 3.15 -0.55 -1.06
C6 1.14 -1.49 -0.07
Si7 -0.64 1.22 1.71
C8 1.98 -1.12 -0.80
C9 -1.57 1.72 -2.10
C10 -4.91 -4.27 -1.95
O11 -0.36 3.18 -5.11
H12 -2.22 -1.45 -0.86
H13 0.67 0.10 2.25
H14 0.52 -0.46 1.38
H15 0.02 0.88 -0.28
H16 0.24 -0.79 0.23
H17 4.74 -2.91 -0.46
H18 -0.25 -0.05 0.34
H19 -1.34 -0.04 -0.56
H20 -0.61 0.22 0.67
H21 0.21 0.64 -0.03
H22 1.03 -0.79 2.31
H23 -0.09 -0.97 -0.05
H24 0.42 -0.26 -0.03
H25 0.05 1.84 -0.23
H26 3.99 1.75 2.33
H27 0.27 0.26 0.00

Work:
C1 0.36
C2 0.09
C3 0.40
C4 -0.07
C5 0.22
C6 0.05
Si7 0.01
C8 0.12
C9 0.04
C10 0.18
O11 0.43
H12 0.30
H13 0.04
H14 0.04
H15 0.03
H16 0.06
H17 0.39
H18 -0.01
H19 0.02
H20 -0.02
H21 0.04
H22 0.18
H23 -0.01
H24 -0.01
H25 0.03
H26 0.18
H27 0.02

Sum of the work: 3.12 eV. Energy above the relaxed shape: 3.13 eV